Enthalpies of homolysis, computed (gas phase, 298.15 K, some bonds left out, ±0.5 kcal/mol)

**CN=C(CC(=O)O)C(=O)OC**

| bond | radicals formed | enthalpy of homolysis (kcal/mol) |
| --- | --- | --- |
| C-N | [CH3] + COC(=O)C(=[N])CC(=O)O | 74.3 |
| C-C | [CH2]C(=NC)C(=O)OC + O=[C]O | 81.4 |
| C-C | CN=[C]C(=O)OC + [CH2]C(=O)O | 83.3 |
| C-H | [CH2]N=C(CC(=O)O)C(=O)OC + [H] | 84.7 |
| C-H | CN=C([CH]C(=O)O)C(=O)OC + [H] | 86.7 |
| C-C | CN=[C]CC(=O)O + CO[C]=O | 87.3 |
| C-O | CN=C([C]=O)CC(=O)O + C[O] | 98.3 |
| C-H | [CH2]OC(=O)C(CC(=O)O)=NC + [H] | 99.8 |
| C-O | CN=C(C[C]=O)C(=O)OC + [OH] | 109.7 |
| O-H | CN=C(CC([O])=O)C(=O)OC + [H] | 110.5 |

**NCc1ccc(C(N)=O)c(C(N)=O)c1**

| bond | radicals formed | enthalpy of homolysis (kcal/mol) |
| --- | --- | --- |
| C-N | [NH2] + [CH2]c1ccc(C(N)=O)c(C(N)=O)c1 | 73.3 |
| C-H | N[CH]c1ccc(C(N)=O)c(C(N)=O)c1 + [H] | 79.1 |
| C-C | [CH2]N + NC(=O)c1c[c]ccc1C(N)=O | 96.3 |
| C-C | NCc1c[c]c(C(N)=O)cc1 + N[C]=O | 97.5 |
| C-C | NCc1cc[c]c(C(N)=O)c1 + N[C]=O | 98.0 |
| C-N | NCc1ccc([C]=O)c(C(N)=O)c1 + [NH2] | 98.2 |
| C-N | NCc1ccc(C(N)=O)c([C]=O)c1 + [NH2] | 98.6 |
| N-H | [NH]Cc1ccc(C(N)=O)c(C(N)=O)c1 + [H] | 99.9 |
| C-H | NCc1c[c]c(C(N)=O)c(C(N)=O)c1 + [H] | 111.6 |
| C-H | NCc1[c]c(C(N)=O)c(C(N)=O)cc1 + [H] | 112.4 |
| C-H | NCc1[c]cc(C(N)=O)c(C(N)=O)c1 + [H] | 112.8 |
| N-H | [NH]C(=O)c1ccc(CN)cc1C(N)=O + [H] | 113.4 |
| N-H | [NH]C(=O)c1cc(CN)ccc1C(N)=O + [H] | 113.9 |

**C=NOC(=O)CC**

| bond | radicals formed | enthalpy of homolysis (kcal/mol) |
| --- | --- | --- |
| N-O | C=[N] + CCC([O])=O | 49.5 |
| C-O | C=N[O] + CC[C]=O | 71.9 |
| C-C | [CH2]C(=O)ON=C + [CH3] | 86.8 |
| C-C | C=NO[C]=O + [CH2]C | 91.4 |
| C-H | C=NOC(=O)[CH]C + [H] | 93.7 |
| C-H | [CH2]CC(=O)ON=C + [H] | 101.9 |
| C-H | [CH]=NOC(=O)CC + [H] | 104.6 |

**CC(C)(C)C(N)(O)Cc1ccncc1**

| bond | radicals formed | enthalpy of homolysis (kcal/mol) |
| --- | --- | --- |
| C-C | CC(C)(C)[C](N)O + [CH2]c1ccncc1 | 74.0 |
| C-C | C[C](C)C + N[C](O)Cc1ccncc1 | 81.3 |
| C-C | [CH3] + C[C](C)C(N)(O)Cc1ccncc1 | 85.9 |
| C-N | CC(C)(C)[C](O)Cc1ccncc1 + [NH2] | 87.2 |
| C-H | CC(C)(C)C(N)(O)[CH]c1ccncc1 + [H] | 91.3 |
| C-O | CC(C)(C)[C](N)Cc1ccncc1 + [OH] | 94.1 |
| C-H | [CH2]C(C)(C)C(N)(O)Cc1ccncc1 + [H] | 101.5 |
| N-H | CC(C)(C)C([NH])(O)Cc1ccncc1 + [H] | 102.0 |
| C-C | [CH2]C(N)(O)C(C)(C)C + [c]1ccncc1 | 103.8 |
| O-H | CC(C)(C)C(N)([O])Cc1ccncc1 + [H] | 104.6 |
| C-H | CC(C)(C)C(N)(O)Cc1c[c]ncc1 + [H] | 107.3 |
| C-H | CC(C)(C)C(N)(O)Cc1[c]cncc1 + [H] | 113.0 |

**CSc1cc(OC(C)=O)c(SC)o1**

| bond | radicals formed | enthalpy of homolysis (kcal/mol) |
| --- | --- | --- |
| C-S | CSc1cc(OC(C)=O)c([S])o1 + [CH3] | 55.9 |
| C-S | [CH3] + CSc1oc([S])cc1OC(C)=O | 57.8 |
| C-O | CSc1cc([O])c(SC)o1 + C[C]=O | 65.6 |
| C-S | C[S] + CSc1o[c]cc1OC(C)=O | 93.2 |
| C-S | CSc1cc(OC(C)=O)[c]o1 + C[S] | 93.7 |
| C-C | CSc1cc(O[C]=O)c(SC)o1 + [CH3] | 94.9 |
| C-H | [CH2]Sc1cc(OC(C)=O)c(SC)o1 + [H] | 95.8 |
| C-H | [CH2]Sc1oc(SC)cc1OC(C)=O + [H] | 95.9 |
| C-H | [CH2]C(=O)Oc1cc(SC)oc1SC + [H] | 98.4 |
| C-O | CSc1[c]cc(SC)o1 + CC([O])=O | 103.5 |
| C-H | CSc1[c]c(OC(C)=O)c(SC)o1 + [H] | 120.5 |

**C1NC2CSCC12**

| bond | radicals formed | enthalpy of homolysis (kcal/mol) |
| --- | --- | --- |
| C-H | [CH]1SCC2NCC12 + [H] | 91.9 |
| C-H | [CH]1SCC2CNC12 + [H] | 93.8 |
| C-H | [CH]1NC2CSCC12 + [H] | 94.6 |
| N-H | C1[N]C2CSCC12 + [H] | 94.8 |
| C-H | C1SCC2CN[C]12 + [H] | 95.7 |
| C-H | C1NC2CSC[C]12 + [H] | 102.5 |